Deprotonation enthalpies (calculated, gas phase, 298.15 K, from a machine-learned potential, ±2 kJ/mol)

C#Cc1c[nH]c2cc(C=O)ccc12

{"ion_formed": "C#Cc1c[n-]c2cc(C=O)ccc12", "atom": "N", "deprotonation_enthalpy_kj_per_mol": 1385.0}
{"ion_formed": "[C-]#Cc1c[nH]c2cc(C=O)ccc12", "atom": "C", "deprotonation_enthalpy_kj_per_mol": 1542.3}

OCc1ccccc1C(F)F

{"ion_formed": "[O-]Cc1ccccc1C(F)F", "atom": "O", "deprotonation_enthalpy_kj_per_mol": 1512.9}